# Computed proton affinities (gas phase, 298.15 K, machine-learned potential, ±2 kJ/mol)

## COOCC(O)CCO

ion formed	atom	proton affinity (kJ/mol)
COOCC([OH2+])CCO	O	896
COOCC(O)CC[OH2+]	O	882

## c1[nH]nc2c1NCC2

ion formed	atom	proton affinity (kJ/mol)
c1[nH][nH+]c2c1NCC2	N	926
c1[nH]nc2c1[NH2+]CC2	N	917

## N#CC1COC(N)C1

ion formed	atom	proton affinity (kJ/mol)
N#CC1COC([NH3+])C1	N	898
[NH+]#CC1COC(N)C1	N	814

## COC(=O)CCCC(C)(C)C

ion formed	atom	proton affinity (kJ/mol)
COC(=[OH+])CCCC(C)(C)C	O	846

## c1cc(CNC2CCCOC2)co1

ion formed	atom	proton affinity (kJ/mol)
c1cc(C[NH2+]C2CCCOC2)co1	N	967

## Cc1cscc1C(N)=O

ion formed	atom	proton affinity (kJ/mol)
Cc1cscc1C(N)=[OH+]	O	895

## COC(=O)c1ccnc(C(C)(C)C)n1

ion formed	atom	proton affinity (kJ/mol)
COC(=O)c1ccnc(C(C)(C)C)[nH+]1	N	943
COC(=O)c1cc[nH+]c(C(C)(C)C)n1	N	923
COC(=[OH+])c1ccnc(C(C)(C)C)n1	O	869

## N#CCC(N)O

ion formed	atom	proton affinity (kJ/mol)
N#CCC([NH3+])O	N	856
[NH+]#CCC(N)O	N	800

## COCCOc1cc(O)cc(P(C)C)n1

ion formed	atom	proton affinity (kJ/mol)
COCCOc1cc(O)cc(P(C)C)[nH+]1	N	997
COCCOc1cc(O)cc([PH+](C)C)n1	P	982
COCC[OH+]c1cc(O)cc(P(C)C)n1	O	844
COCCOc1cc([OH2+])cc(P(C)C)n1	O	733

## CC(=O)CCCc1ccc(C#N)cc1

ion formed	atom	proton affinity (kJ/mol)
CC(=O)CCCc1ccc(C#[NH+])cc1	N	836
CC(=[OH+])CCCc1ccc(C#N)cc1	O	834

## CN(C)COC(=O)C(O)S(C)(=O)=O

ion formed	atom	proton affinity (kJ/mol)
C[NH+](C)COC(=O)C(O)S(C)(=O)=O	N	947